Reaction energies (calculated, isolated molecules, 298.15 K, ±2 to 5 kJ/mol)

reaction: ΔH (kJ/mol); Gibbs energy of reaction (kJ/mol)
- COC(=O)N1CCC([N+](=O)[O-])CC1=O + ClCl = COC(=O)N1C(=O)CC([N+](=O)[O-])CC1Cl + Cl: -125.6; -122.1
- COC(=O)N1CCC([N+](=O)[O-])CC1=O + 3 [H][H] = COC(=O)N1CCC(N)CC1=O + 2 O: -441.5; -427.0
- COC(=O)N1CCC([N+](=O)[O-])CC1=O + ClCl = COC(=O)N1CC(Cl)C([N+](=O)[O-])CC1=O + Cl: -116.3; -111.8
- COC(=O)N1CCC([N+](=O)[O-])CC1=O + O = CO + O=C(O)N1CCC([N+](=O)[O-])CC1=O: -13.8; -14.6
- CC#CC(CS)N=O + [H][H] = CC=CC(CS)N=O: -170.1; -129.4
- CC#CC(CS)N=O + C = C#CC + CC(CS)N=O: 12.4; 11.9
- CC#CC(CS)N=O + ClCl = CC#CC(N=O)C(S)Cl + Cl: -108.0; -104.8
- CC#CC(CS)N=O + ClCl = O=NC(C#CCCl)CS + Cl: -98.3; -93.4
- [N-]=[N+]=NCC=CCCl + Br = [N-]=[N+]=NCCC(Br)CCl: -77.1; -29.4
- [N-]=[N+]=NCC=CCCl + C = C=CCCl + CCN=[N+]=[N-]: 17.4; 9.0
- [N-]=[N+]=NCC=CCCl + Cl = [N-]=[N+]=NCC(Cl)CCCl: -68.1; -20.5
- [N-]=[N+]=NCC=CCCl + BrBr = [N-]=[N+]=NCC(Br)C(Br)CCl: -117.7; -65.9
- [N-]=[N+]=NCC=CCCl + O = [N-]=[N+]=NCC(O)CCCl: -54.9; -6.2
- [N-]=[N+]=NCC=CCCl + C = CC=CCN=[N+]=[N-] + CCl: 11.1; 5.3
- [N-]=[N+]=NCC=CCCl + Br = [N-]=[N+]=NCC(Br)CCCl: -76.6; -28.6
- [N-]=[N+]=NCC=CCCl + C=CC=C = [N-]=[N+]=NCC1CC=CCC1CCl: -173.9; -108.3
- C#CCC(C)c1cncc(SC2CC(C)(C)CC2C)c1C#C + ClCl = C#CCC(C)c1c(Cl)ncc(SC2CC(C)(C)CC2C)c1C#C + Cl: -120.5; -118.0
- C#CCC(C)c1cncc(SC2CC(C)(C)CC2C)c1C#C + ClCl = C#CCC(C)c1cncc(SC2(Cl)CC(C)(C)CC2C)c1C#C + Cl: -124.9; -120.9
- C#CCC(C)c1cncc(SC2CC(C)(C)CC2C)c1C#C + ClCl = C#CCC(C)c1cnc(Cl)c(SC2CC(C)(C)CC2C)c1C#C + Cl: -120.1; -118.4
- C#CCC(C)c1cncc(SC2CC(C)(C)CC2C)c1C#C + C = C#CCC + C#Cc1c(CC)cncc1SC1CC(C)(C)CC1C: 14.9; 1.1
- C#CCC(C)c1cncc(SC2CC(C)(C)CC2C)c1C#C + O[N+](=O)[O-] = C#CCC(C)c1c([N+](=O)[O-])ncc(SC2CC(C)(C)CC2C)c1C#C + O: -103.5; -97.4
- C#CCC(C)c1cncc(SC2CC(C)(C)CC2C)c1C#C + C = C#C + C#Cc1c(SC2CC(C)(C)CC2C)cncc1C(C)CC: 30.6; 27.8
- C#CCC(C)c1cncc(SC2CC(C)(C)CC2C)c1C#C + OO = C#CCC(C)c1cncc(S(=O)C2CC(C)(C)CC2C)c1C#C + O: -216.7; -211.0
- C#CCC(C)c1cncc(SC2CC(C)(C)CC2C)c1C#C + O[N+](=O)[O-] = C#CCC(C)c1cnc([N+](=O)[O-])c(SC2CC(C)(C)CC2C)c1C#C + O: -107.7; -103.3
- N#Cc1ccc(N2C=CCC2)cc1 + O = N#Cc1ccc(N2CCC(O)C2)cc1: -33.9; 15.3
- N#Cc1ccc(N2C=CCC2)cc1 + ClCl = N#Cc1ccc(N2C=CCC2Cl)cc1 + Cl: -136.3; -131.9
- N#Cc1ccc(N2C=CCC2)cc1 + Br = N#Cc1ccc(N2CCC(Br)C2)cc1: -60.2; -12.3
- N#Cc1ccc(N2C=CCC2)cc1 + [H][H] = N#Cc1ccc(N2CCCC2)cc1: -111.9; -72.5
- N#Cc1ccc(N2C=CCC2)cc1 + C = C#N + Cc1ccc(N2C=CCC2)cc1: 47.4; 43.2
- N#Cc1ccc(N2C=CCC2)cc1 + O = NC(=O)c1ccc(N2C=CCC2)cc1: -70.7; -22.4
- N#Cc1ccc(N2C=CCC2)cc1 + Cl = N#Cc1ccc(N2CCC(Cl)C2)cc1: -52.6; -5.1
- CC(=O)Oc1ccnc(C=O)c1 + O[N+](=O)[O-] = CC(=O)Oc1cc(C=O)nc([N+](=O)[O-])c1 + O: -111.9; -106.1
- CC(=O)Oc1ccnc(C=O)c1 + ClCl = O=Cc1cc(OC(=O)CCl)ccn1 + Cl: -92.4; -88.6
- CC(=O)Oc1ccnc(C=O)c1 + CN = CN=Cc1cc(OC(C)=O)ccn1 + O: -26.9; -21.5
- CC(=O)Oc1ccnc(C=O)c1 + O = CC(=O)Oc1ccnc(C(O)O)c1: -25.2; 22.2
- CC(=O)Oc1ccnc(C=O)c1 + O[N+](=O)[O-] = CC(=O)Oc1ccnc(C=O)c1[N+](=O)[O-] + O: -79.0; -73.0
- CC(=O)Oc1ccnc(C=O)c1 + NO = CC(=O)Oc1ccnc(C=NO)c1 + O: -56.2; -50.8
- CC(=O)Oc1ccnc(C=O)c1 + C = CC + O=COc1ccnc(C=O)c1: 45.0; 44.0
- C#CCC(CCl)N=O = C#CCC(=C)N=O + Cl: 40.4; -3.2
- C#CCC(CCl)N=O + ClCl = C#CCC(N=O)C(Cl)Cl + Cl: -101.5; -99.9
- C#CCC(CCl)N=O + O = C#CCC(CO)N=O + Cl: 23.2; 25.5
- C#CCC(CCl)N=O + [H][H] = C=CCC(CCl)N=O: -167.4; -133.3
- C#CCC(CCl)N=O + C = C#CC + CC(CCl)N=O: 6.6; -0.7
- C#CCC(CCl)N=O + C = C#CCC(C)N=O + CCl: 12.4; 4.5
- C#CCC(CCl)N=O + ClCl = C#CCC(Cl)(CCl)N=O + Cl: -118.1; -115.1
- O=S(=O)(CCl)NCBr + Cl = O=S(=O)(CCl)NCCl + Br: 7.9; 7.5
- O=S(=O)(CCl)NCBr + N = NCNS(=O)(=O)CCl + Br: 7.1; 8.5
- O=S(=O)(CCl)NCBr + ClCl = O=S(=O)(CCl)NC(Cl)Br + Cl: -98.9; -95.8
- O=S(=O)(CCl)NCBr + O = O=S(=O)(CO)NCBr + Cl: 7.0; 8.8
- O=S(=O)(CCl)NCBr + ClCl = O=S(=O)(NCBr)C(Cl)Cl + Cl: -91.5; -88.8
- c1ccc(CCC2CO2)cc1 + O = OCC(O)CCc1ccccc1: -94.5; -50.0
- c1ccc(CCC2CO2)cc1 + ClCl = ClC(Cc1ccccc1)C1CO1 + Cl: -126.7; -123.2
- c1ccc(CCC2CO2)cc1 + ClCl = Clc1cccc(CCC2CO2)c1 + Cl: -124.4; -121.5
- c1ccc(CCC2CO2)cc1 + ClCl = Clc1ccccc1CCC1CO1 + Cl: -126.7; -123.4
- c1ccc(CCC2CO2)cc1 + C = CCC1CO1 + Cc1ccccc1: 13.4; 1.0
- c1ccc(CCC2CO2)cc1 + C = CC1CO1 + CCc1ccccc1: 13.6; 3.3
- c1ccc(CCC2CO2)cc1 + O[N+](=O)[O-] = O=[N+]([O-])c1cccc(CCC2CO2)c1 + O: -129.7; -122.8
- c1ccc(CCC2CO2)cc1 + O[N+](=O)[O-] = O=[N+]([O-])c1ccccc1CCC1CO1 + O: -120.5; -112.6
- C#CCC(C=O)CCOC + C#N = C#CCC(CCOC)C(O)C#N: -63.5; -14.0
- C#CCC(C=O)CCOC + O = C#CCC(CCOC)C(O)O: -39.4; 13.2
- C#CCC(C=O)CCOC + OO = C#CCC(CCOC)C(=O)O + O: -368.2; -360.1
- C#CCC(C=O)CCOC + ClCl = C#CC(Cl)C(C=O)CCOC + Cl: -108.2; -105.8
- C#CCC(C=O)CCOC + C = C#CCCC=O + CCCOC: 16.7; 5.4
- C#CCC(C=O)CCOC + NO = C#CCC(C=NO)CCOC + O: -51.7; -47.0
- C#CCC(C=O)CCOC + C = C#CCC(C)C=O + CCOC: 13.3; 2.5
- C#CCC(C=O)CCOC + [H][H] = C=CCC(C=O)CCOC: -169.9; -131.9
- Cc1ccc(C2COC(=O)C2)cc1 + ClCl = Cc1ccc(C2CC(=O)OC2Cl)cc1 + Cl: -131.3; -128.0
- Cc1ccc(C2COC(=O)C2)cc1 + ClCl = Cc1ccc(C2COC(=O)C2)c(Cl)c1 + Cl: -123.5; -119.4
- Cc1ccc(C2COC(=O)C2)cc1 + O[N+](=O)[O-] = Cc1ccc(C2COC(=O)C2)c([N+](=O)[O-])c1 + O: -118.2; -109.6
- Cc1ccc(C2COC(=O)C2)cc1 + ClCl = Cc1ccc(C2COC(=O)C2)cc1Cl + Cl: -125.4; -120.4
- Cc1ccc(C2COC(=O)C2)cc1 + O[N+](=O)[O-] = Cc1ccc(C2COC(=O)C2)cc1[N+](=O)[O-] + O: -117.0; -107.4
- Cc1ccc(C2COC(=O)C2)cc1 + ClCl = O=C1CC(c2ccc(CCl)cc2)CO1 + Cl: -112.5; -108.0
- O=C(S)CC(=O)CCl + ClCl = O=C(S)CC(=O)C(Cl)Cl + Cl: -97.9; -94.9
- O=C(S)CC(=O)CCl + ClCl = O=C(S)C(Cl)C(=O)CCl + Cl: -92.6; -89.5
- O=C(S)CC(=O)CCl + C = CC(=O)CC(=O)S + CCl: 5.1; -1.7
- O=C(S)CC(=O)CCl + NO = O=C(S)CC(CCl)=NO + O: -53.6; -46.9
- O=C(S)CC(=O)CCl + O = O=C(S)CC(O)(O)CCl: -42.0; 9.8
- O=C(S)CC(=O)CCl + O = O=C(S)CC(=O)CO + Cl: 11.1; 15.5
- O=C(S)CC(=O)CCl + CO = COC(O)(CCl)CC(=O)S: -54.0; 4.3
- O=C(S)CC(=O)CCl + C#N = N#CC(O)(CCl)CC(=O)S: -53.4; -3.5